Computed torsional energies (gas phase, the rest relaxed at each angle, atoms numbered as in the SMILES, hydrogens last, machine-learned potential, ±0.4 kJ/mol)

**CO[C@@H](C)C#N**

C1-O2-C3-C4 angle (degrees)  relative energy (kJ/mol)
0                            27.8
15                           26.8
30                           22.0
45                           16.4
60                           12.4
75                           11.2
90                           11.8
105                          13.5
120                          13.2
135                          9.7
150                          4.4
165                          0.4
180                          0.0
195                          3.9
210                          10.2
225                          15.9
240                          18.0
255                          15.5
270                          10.7
285                          7.2
300                          6.4
315                          9.5
330                          16.2
345                          23.5

**COC[C@@H]1CC(=O)OC1=O**

C1-O2-C3-C4 angle (degrees)  relative energy (kJ/mol)
0                            42.0
15                           36.3
30                           26.5
45                           15.9
60                           8.4
75                           6.4
90                           7.4
105                          7.2
120                          5.5
135                          4.1
150                          2.1
165                          0.2
180                          0.0
195                          1.9
210                          5.5
225                          9.4
240                          12.7
255                          15.9
270                          17.3
285                          19.2
300                          23.2
315                          29.2
330                          36.1
345                          41.5

**NC(=O)/C=C/Cl**

N1-C2-C4-C5 angle (degrees)  relative energy (kJ/mol)
0                            10.3
15                           8.0
30                           7.6
45                           9.2
60                           12.8
75                           17.1
90                           20.2
105                          19.9
120                          15.7
135                          9.7
150                          4.5
165                          1.1
180                          0.0
195                          1.1
210                          4.5
225                          9.7
240                          15.7
255                          19.9
270                          20.2
285                          17.1
300                          12.8
315                          9.2
330                          7.6
345                          8.0

**C[C@@](N)(S)C#N**

C1-C2-S4-H12 angle (degrees)  relative energy (kJ/mol)
0                             8.5
15                            7.2
30                            4.8
45                            2.4
60                            1.4
75                            2.1
90                            4.3
105                           6.5
120                           7.0
135                           5.4
150                           2.5
165                           0.3
180                           0.0
195                           1.9
210                           5.6
225                           9.5
240                           11.8
255                           11.4
270                           9.0
285                           6.3
300                           4.8
315                           5.1
330                           6.6
345                           8.2

**CC(=O)CBr**

C1-C2-C4-Br5 angle (degrees)  relative energy (kJ/mol)
0                             2.3
15                            1.9
30                            0.9
45                            0.0
60                            0.0
75                            0.3
90                            2.2
105                           5.6
120                           8.4
135                           8.9
150                           7.5
165                           5.8
180                           5.5
195                           5.8
210                           7.5
225                           8.9
240                           8.4
255                           5.6
270                           2.2
285                           0.3
300                           0.0
315                           0.0
330                           0.9
345                           1.9

**C[C@@H](N=O)C(F)F**

C1-C2-C5-F6 angle (degrees)  relative energy (kJ/mol)
0                            24.6
15                           23.0
30                           16.7
45                           9.7
60                           4.7
75                           3.9
90                           6.6
105                          10.2
120                          12.0
135                          10.3
150                          5.9
165                          1.5
180                          0.0
195                          3.0
210                          9.6
225                          17.0
240                          21.7
255                          21.0
270                          16.0
285                          9.9
300                          6.6
315                          7.9
330                          13.4
345                          20.3